# Conformers (calculated, gas phase, atoms numbered as in the SMILES, hydrogens last, from a machine-learned potential, ±0.4 kJ/mol)

## CC(=O)Nc1c(C(=O)O)cc2c(c1C)CC[C@H]2/N=C\[C@@H]1CCOC1

conformer: shape, energy above the lowest (kJ/mol)
- 1: C1-C2-N4-C5 -173°; C2-N4-C5-C6 123°; C5-C6-C7-O8 13°; C6-C7-O9-H29 -178°; C16-C17-N18-C19 -159°; hydrogen bond N4-H···O8 1.93 Å, 0.00
- 2: C1-C2-N4-C5 172°; C2-N4-C5-C6 -122°; C5-C6-C7-O8 -14°; C6-C7-O9-H29 178°; C16-C17-N18-C19 -127°; hydrogen bond N4-H···O8 1.93 Å, 6.59
- 3: C1-C2-N4-C5 168°; C2-N4-C5-C6 -122°; C5-C6-C7-O8 -12°; C6-C7-O9-H29 178°; C16-C17-N18-C19 71°; hydrogen bond N4-H···O8 1.92 Å, 7.24
- 4: C1-C2-N4-C5 -169°; C2-N4-C5-C6 122°; C5-C6-C7-O8 12°; C6-C7-O9-H29 -178°; C16-C17-N18-C19 -130°; hydrogen bond N4-H···O8 1.92 Å, 7.97

## O=C(CCC(=O)[C@H]1CO1)B(O)O

- 1: O1-C2-C3-C4 -1°; C2-C3-C4-C5 66°; C3-C4-C5-O6 25°; C4-C5-C7-C8 -48°; O1-C2-B10-O11 177°; hydrogen bond O12-H···O1 2.28 Å, 0.00
- 2: O1-C2-C3-C4 3°; C2-C3-C4-C5 66°; C3-C4-C5-O6 23°; C4-C5-C7-C8 133°; O1-C2-B10-O11 178°; hydrogen bond O12-H···O1 2.28 Å, 3.98
- 3: O1-C2-C3-C4 -112°; C2-C3-C4-C5 52°; C3-C4-C5-O6 -104°; C4-C5-C7-C8 -72°; O1-C2-B10-O11 -176°; hydrogen bond O12-H···O1 2.29 Å, 9.93

## COc1ccc(CC(=O)C[C@H]2CO2)cc1

- 1: C1-O2-C3-C4 -179°; C5-C6-C7-C8 -111°; C6-C7-C8-O9 -115°; C7-C8-C10-C11 -116°; C8-C10-C11-C12 96°, 0.00
- 2: C1-O2-C3-C4 -2°; C5-C6-C7-C8 -110°; C6-C7-C8-O9 -115°; C7-C8-C10-C11 69°; C8-C10-C11-C12 -147°, 0.47
- 3: C1-O2-C3-C4 0°; C5-C6-C7-C8 -114°; C6-C7-C8-O9 -104°; C7-C8-C10-C11 -158°; C8-C10-C11-C12 93°, 2.39
- 4: C1-O2-C3-C4 -180°; C5-C6-C7-C8 -113°; C6-C7-C8-O9 -102°; C7-C8-C10-C11 -157°; C8-C10-C11-C12 93°, 2.63
- 5: C1-O2-C3-C4 0°; C5-C6-C7-C8 -65°; C6-C7-C8-O9 113°; C7-C8-C10-C11 -95°; C8-C10-C11-C12 -34°, 2.67

## C=CCCC#CC(=O)O

- 1: C1-C2-C3-C4 -120°; C2-C3-C4-C5 -62°; C6-C7-O9-H17 180°, 0.00
- 2: C1-C2-C3-C4 -120°; C2-C3-C4-C5 -62°; C6-C7-O9-H17 180°, 0.25
- 3: C1-C2-C3-C4 117°; C2-C3-C4-C5 178°; C6-C7-O9-H17 180°, 0.59
- 4: C1-C2-C3-C4 118°; C2-C3-C4-C5 179°; C6-C7-O9-H17 180°, 0.71
- 5: C1-C2-C3-C4 115°; C2-C3-C4-C5 -65°; C6-C7-O9-H17 180°, 1.16

17
C=CCCC#CC(=O)O conformer 1, 0.00 kJ/mol
C -1.0538 0.5028 2.9184
C -0.6648 0.5945 1.6479
C -1.5856 0.4277 0.4807
C -1.1736 -0.7373 -0.4321
C 0.1474 -0.5435 -1.0204
C 1.2408 -0.3491 -1.4923
C 2.5631 -0.0834 -2.0038
O 3.3695 0.6353 -1.4742
O 2.7966 -0.7375 -3.1561
H -0.3538 0.6256 3.7318
H -2.0872 0.3087 3.1758
H 0.3768 0.7907 1.4186
H -1.6025 1.3422 -0.1154
H -2.6006 0.2471 0.8359
H -1.1662 -1.6667 0.1393
H -1.9014 -0.8573 -1.2352
H 3.6953 -0.4998 -3.4189

17
C=CCCC#CC(=O)O conformer 2, 0.25 kJ/mol
C -0.5800 2.4860 1.6797
C -0.2533 1.5984 0.7419
C -1.1675 1.1790 -0.3657
C -1.4659 -0.3277 -0.3439
C -0.2650 -1.1362 -0.5270
C 0.7472 -1.7752 -0.6789
C 1.9212 -2.5887 -0.8822
O 1.9256 -3.6696 -1.4093
O 3.0300 -1.9908 -0.4066
H 0.1115 2.7559 2.4642
H -1.5485 2.9695 1.6817
H 0.7243 1.1296 0.7654
H -0.7213 1.4277 -1.3308
H -2.1105 1.7208 -0.2895
H -1.9221 -0.5971 0.6100
H -2.1816 -0.5781 -1.1273
H 3.7560 -2.6034 -0.5815

17
C=CCCC#CC(=O)O conformer 3, 0.59 kJ/mol
C -2.3957 -2.4835 -1.0242
C -2.2257 -1.1933 -0.7426
C -1.0929 -0.6526 0.0710
C -0.2102 0.2877 -0.7608
C 0.8828 0.8586 0.0176
C 1.7774 1.3126 0.6878
C 2.8350 1.8323 1.5203
O 3.0427 1.4945 2.6559
O 3.5742 2.7526 0.8737
H -3.2261 -2.8253 -1.6244
H -1.7065 -3.2315 -0.6545
H -2.9346 -0.4683 -1.1292
H -0.4859 -1.4709 0.4580
H -1.4758 -0.0983 0.9298
H 0.2061 -0.2546 -1.6109
H -0.8121 1.1006 -1.1714
H 4.2475 3.0395 1.5040

17
C=CCCC#CC(=O)O conformer 4, 0.71 kJ/mol
C 3.1921 -1.3389 -0.7811
C 2.5492 -0.2141 -0.4730
C 1.0661 -0.0426 -0.5653
C 0.4509 0.2467 0.8106
C -0.9930 0.4382 0.7418
C -2.1869 0.5855 0.6487
C -3.6135 0.7946 0.5979
O -4.2566 1.3511 1.4483
O -4.1529 0.2892 -0.5273
H 4.2656 -1.4183 -0.6920
H 2.6559 -2.2090 -1.1369
H 3.1159 0.6407 -0.1183
H 0.6111 -0.9406 -0.9833
H 0.8235 0.7856 -1.2337
H 0.6649 -0.5800 1.4897
H 0.9071 1.1376 1.2456
H -5.0994 0.4741 -0.4715